Bonds broken and formed (calculated, isolated molecules, 298.15 K, bond dissociation enthalpies in kcal/mol, machine-learned potential, ±0.5 kcal/mol)

CN(C)C1CCC([N+](=O)[O-])CC1 + hydrogen, [H][H] → dimethylamine, CNC + nitrocyclohexane, O=[N+]([O-])C1CCCCC1
Broken: N-C in CN(C)C1CCC([N+](=O)[O-])CC1 77.8, H-H in hydrogen, [H][H] 104.1
Formed: N-H in dimethylamine, CNC 93.8, C-H in nitrocyclohexane, O=[N+]([O-])C1CCCCC1 99.5
ΔH = 181.9 - 193.3 = -11.4 kcal/mol